## Acidities of O=C(OCC1CC1)C(O)S, calculated (gas phase, 298.15 K, ±0.02 eV)

| ion formed | atom | deprotonation enthalpy (eV) |
| --- | --- | --- |
| O=C(OCC1CC1)C(O)[S-] | S | 14.712 |
| O=C(OCC1CC1)[C-](O)S | C | 15.653 |